Computed conformers (isolated molecules, atoms numbered as in the SMILES, hydrogens last, ±0.1 kcal/mol)

C=C[C@H]1C[C@H]([C@H](Br)NC(=O)c2snc(C(C)=O)c2C(=O)NO)[C@H]1C

| conformer | shape | ΔE (kcal/mol) |
| --- | --- | --- |
| 1 | C1-C2-C3-C4 127°; C4-C5-C6-Br7 76°; C5-C6-N8-C9 -145°; C6-N8-C9-O10 4°; N8-C9-C11-S12 173°; hydrogen bond N8-H···O20 1.73 Å; hydrogen bond N21-H···O17 1.73 Å; hydrogen bond O22-H···O20 1.94 Å | 0.00 |
| 2 | C1-C2-C3-C4 8°; C4-C5-C6-Br7 -167°; C5-C6-N8-C9 -152°; C6-N8-C9-O10 4°; N8-C9-C11-S12 172°; hydrogen bond N8-H···O20 1.70 Å; hydrogen bond N21-H···O17 1.69 Å; hydrogen bond O22-H···O20 1.93 Å | 0.38 |
| 3 | C1-C2-C3-C4 130°; C4-C5-C6-Br7 -48°; C5-C6-N8-C9 -152°; C6-N8-C9-O10 4°; N8-C9-C11-S12 174°; hydrogen bond N8-H···O20 1.70 Å; hydrogen bond N21-H···O17 1.69 Å; hydrogen bond O22-H···O20 1.93 Å | 1.00 |
| 4 | C1-C2-C3-C4 130°; C4-C5-C6-Br7 -48°; C5-C6-N8-C9 -152°; C6-N8-C9-O10 4°; N8-C9-C11-S12 -167°; hydrogen bond N8-H···O20 1.70 Å; hydrogen bond N21-H···O17 1.70 Å; hydrogen bond O22-H···O20 1.93 Å | 1.04 |
| 5 | C1-C2-C3-C4 11°; C4-C5-C6-Br7 -49°; C5-C6-N8-C9 -154°; C6-N8-C9-O10 4°; N8-C9-C11-S12 158°; hydrogen bond N8-H···O20 1.89 Å; hydrogen bond O22-H···O17 1.77 Å | 3.63 |

C=C[C@H]1C[C@H]([C@H](Br)NC(=O)c2snc(C(C)=O)c2C(=O)NO)[C@@H]1C

| conformer | shape | ΔE (kcal/mol) |
| --- | --- | --- |
| 1 | C1-C2-C3-C4 131°; C4-C5-C6-Br7 -174°; C5-C6-N8-C9 -151°; C6-N8-C9-O10 2°; N8-C9-C11-S12 171°; hydrogen bond N8-H···O20 1.71 Å; hydrogen bond N21-H···O17 1.70 Å; hydrogen bond O22-H···O20 1.93 Å | 0.00 |
| 2 | C1-C2-C3-C4 132°; C4-C5-C6-Br7 -174°; C5-C6-N8-C9 -148°; C6-N8-C9-O10 4°; N8-C9-C11-S12 -167°; hydrogen bond N8-H···O20 1.71 Å; hydrogen bond N21-H···O17 1.71 Å; hydrogen bond O22-H···O20 1.94 Å | 0.10 |
| 3 | C1-C2-C3-C4 -105°; C4-C5-C6-Br7 -174°; C5-C6-N8-C9 -151°; C6-N8-C9-O10 5°; N8-C9-C11-S12 -168°; hydrogen bond N8-H···O20 1.71 Å; hydrogen bond N21-H···O17 1.72 Å; hydrogen bond O22-H···O20 1.94 Å | 0.50 |
| 4 | C1-C2-C3-C4 132°; C4-C5-C6-Br7 -176°; C5-C6-N8-C9 -150°; C6-N8-C9-O10 4°; N8-C9-C11-S12 171°; hydrogen bond N8-H···O20 1.71 Å; hydrogen bond N21-H···O17 1.71 Å; hydrogen bond O22-H···O20 1.93 Å | 0.53 |
| 5 | C1-C2-C3-C4 6°; C4-C5-C6-Br7 75°; C5-C6-N8-C9 -138°; C6-N8-C9-O10 2°; N8-C9-C11-S12 -170°; hydrogen bond N8-H···O20 1.71 Å; hydrogen bond N21-H···O17 1.71 Å; hydrogen bond O22-H···O20 1.94 Å | 1.53 |

C=C[C@H]1C[C@H]([C@@H](Br)NC(=O)c2snc(C(C)=O)c2C(=O)NO)[C@@H]1C

| conformer | shape | ΔE (kcal/mol) |
| --- | --- | --- |
| 1 | C1-C2-C3-C4 131°; C4-C5-C6-Br7 66°; C5-C6-N8-C9 145°; C6-N8-C9-O10 -2°; N8-C9-C11-S12 -169°; hydrogen bond N8-H···O20 1.71 Å; hydrogen bond N21-H···O17 1.69 Å; hydrogen bond O22-H···O20 1.93 Å | 0.00 |
| 2 | C1-C2-C3-C4 11°; C4-C5-C6-Br7 -176°; C5-C6-N8-C9 141°; C6-N8-C9-O10 -4°; N8-C9-C11-S12 -174°; hydrogen bond N8-H···O20 1.72 Å; hydrogen bond N21-H···O17 1.69 Å; hydrogen bond O22-H···O20 1.93 Å | 2.51 |
| 3 | C1-C2-C3-C4 10°; C4-C5-C6-Br7 70°; C5-C6-N8-C9 -50°; C6-N8-C9-O10 1°; N8-C9-C11-S12 171°; hydrogen bond N8-H···O20 1.70 Å; hydrogen bond N21-H···O17 1.70 Å; hydrogen bond O22-H···O20 1.93 Å | 3.73 |
| 4 | C1-C2-C3-C4 6°; C4-C5-C6-Br7 -47°; C5-C6-N8-C9 150°; C6-N8-C9-O10 -5°; N8-C9-C11-S12 167°; hydrogen bond N8-H···O20 1.70 Å; hydrogen bond N21-H···O17 1.71 Å; hydrogen bond O22-H···O20 1.93 Å | 4.60 |

C=C[C@H]1C[C@H](C(C)(C)C)OC[C@@H]1C(=O)Nc1nn[nH]n1

| conformer | shape | ΔE (kcal/mol) |
| --- | --- | --- |
| 1 | C1-C2-C3-C4 119°; C4-C5-C6-C7 57°; C11-C12-C13-O14 162°; C12-C13-N15-C16 -175°; C13-N15-C16-N17 -46°; C2 on C3 axial; C6 on C5 equatorial; C13 on C12 axial; hydrogen bond N15-H···O10 1.95 Å | 0.00 |
| 2 | C1-C2-C3-C4 7°; C4-C5-C6-C7 -63°; C11-C12-C13-O14 148°; C12-C13-N15-C16 -180°; C13-N15-C16-N17 26°; C2 on C3 axial; C6 on C5 equatorial; C13 on C12 axial; hydrogen bond N15-H···O10 1.92 Å | 0.09 |
| 3 | C1-C2-C3-C4 6°; C4-C5-C6-C7 178°; C11-C12-C13-O14 -122°; C12-C13-N15-C16 178°; C13-N15-C16-N17 -171°; C2 on C3 axial; C6 on C5 equatorial; C13 on C12 axial | 1.62 |
| 4 | C1-C2-C3-C4 121°; C4-C5-C6-C7 -176°; C11-C12-C13-O14 134°; C12-C13-N15-C16 -176°; C13-N15-C16-N17 177°; hydrogen bond N15-H···O10 2.10 Å | 2.51 |
| 5 | C1-C2-C3-C4 129°; C4-C5-C6-C7 66°; C11-C12-C13-O14 -103°; C12-C13-N15-C16 2°; C13-N15-C16-N17 -5° | 2.85 |

C=C[C@H]1C[C@@H](C(C)(C)C)OC[C@H]1C(=O)Nc1nn[nH]n1

| conformer | shape | ΔE (kcal/mol) |
| --- | --- | --- |
| 1 | C1-C2-C3-C4 -138°; C4-C5-C6-C7 -57°; C11-C12-C13-O14 -131°; C12-C13-N15-C16 -177°; C13-N15-C16-N17 170°; C2 on C3 equatorial; C6 on C5 equatorial; C13 on C12 axial; hydrogen bond N15-H···O10 1.94 Å | 0.00 |
| 2 | C1-C2-C3-C4 -8°; C4-C5-C6-C7 -179°; C11-C12-C13-O14 47°; C12-C13-N15-C16 -6°; C13-N15-C16-N17 -172°; C2 on C3 equatorial; C6 on C5 equatorial; C13 on C12 axial | 2.93 |
| 3 | C1-C2-C3-C4 129°; C4-C5-C6-C7 -179°; C11-C12-C13-O14 54°; C12-C13-N15-C16 -9°; C13-N15-C16-N17 32°; C2 on C3 equatorial; C6 on C5 equatorial; C13 on C12 axial | 2.99 |
| 4 | C1-C2-C3-C4 130°; C4-C5-C6-C7 61°; C11-C12-C13-O14 35°; C12-C13-N15-C16 -170°; C13-N15-C16-N17 156°; C2 on C3 equatorial; C6 on C5 equatorial; C13 on C12 axial | 3.27 |
| 5 | C1-C2-C3-C4 -140°; C4-C5-C6-C7 64°; C11-C12-C13-O14 -52°; C12-C13-N15-C16 179°; C13-N15-C16-N17 -173°; C2 on C3 equatorial; C6 on C5 equatorial; C13 on C12 axial | 3.31 |

C=C[C@H]1C[C@@H](C(C)(C)C)OC[C@@H]1C(=O)Nc1nn[nH]n1

| conformer | shape | ΔE (kcal/mol) |
| --- | --- | --- |
| 1 | C1-C2-C3-C4 128°; C4-C5-C6-C7 63°; C11-C12-C13-O14 -43°; C12-C13-N15-C16 9°; C13-N15-C16-N17 -15°; C2 on C3 equatorial; C6 on C5 equatorial; C13 on C12 equatorial | 0.00 |
| 2 | C1-C2-C3-C4 -4°; C4-C5-C6-C7 -60°; C11-C12-C13-O14 -94°; C12-C13-N15-C16 4°; C13-N15-C16-N17 174°; C2 on C3 equatorial; C6 on C5 equatorial; C13 on C12 equatorial | 0.09 |
| 3 | C1-C2-C3-C4 -7°; C4-C5-C6-C7 -60°; C11-C12-C13-O14 -90°; C12-C13-N15-C16 4°; C13-N15-C16-N17 -17°; C2 on C3 equatorial; C6 on C5 equatorial; C13 on C12 equatorial | 0.58 |
| 4 | C1-C2-C3-C4 -114°; C4-C5-C6-C7 63°; C11-C12-C13-O14 -83°; C12-C13-N15-C16 1°; C13-N15-C16-N17 -22°; C2 on C3 equatorial; C6 on C5 equatorial; C13 on C12 equatorial | 0.80 |
| 5 | C1-C2-C3-C4 -3°; C4-C5-C6-C7 -60°; C11-C12-C13-O14 -72°; C12-C13-N15-C16 -177°; C13-N15-C16-N17 -178°; C2 on C3 equatorial; C6 on C5 equatorial; C13 on C12 equatorial | 0.82 |